**Calculated enthalpies of isomers (isolated molecules, 298.15 K)**

C11H15N3 (±0.01 eV):

| isomer | enthalpy above the lowest of these (eV) |
| --- | --- |
| C#Cc1[nH]ncc1[C@@H](C)[C@@H]1CCCN1 | 0.000 |
| C#Cc1[nH]ncc1[C@@H](C)[C@H]1CCCN1 | 0.028 |

C7H9FO3 (±0.009 eV):

| isomer | enthalpy above the lowest of these (eV) |
| --- | --- |
| CC(=O)OCC(=O)/C=C/CF | 0.000 |
| CC(=O)OCC(=O)/C=C\CF | 0.025 |

C13H15NO4 (±0.012 eV):

| isomer | enthalpy above the lowest of these (eV) |
| --- | --- |
| O=C(O)C[C@@H]1CC[C@@H](c2ccc([N+](=O)[O-])cc2)C1 | 0.000 |
| O=C(O)C[C@@H]1CC[C@H](c2ccc([N+](=O)[O-])cc2)C1 | 0.003 |

C13H14O3 (±0.011 eV):

| isomer | enthalpy above the lowest of these (eV) |
| --- | --- |
| C=C(C)[C@@H]1COC(=O)[C@H]1Oc1ccccc1 | 0.000 |
| C=C(C)[C@@H]1COC(=O)[C@@H]1Oc1ccccc1 | 0.011 |

C13H14O2 (±0.011 eV):

| isomer | enthalpy above the lowest of these (eV) |
| --- | --- |
| CC(=O)O/C(=C\c1ccccc1)C1CC1 | 0.000 |
| CC(=O)O/C(=C/c1ccccc1)C1CC1 | 0.043 |

C14H15NO (±0.03 eV):

| isomer | enthalpy above the lowest of these (eV) |
| --- | --- |
| CC(C)(C)C(=C=O)Cc1ccc(C#N)cc1 | 0.000 |
| C=Cc1ccc(CCCc2ccccn2)o1 | 0.092 |
| CN(c1ccccc1)c1coc2c1CCC2 | 0.424 |
| C=C/C=C(/C(=O)C1CC1)c1ccc(N)cc1 | 0.724 |